**Conformers, computed (isolated molecules, atoms numbered as in the SMILES, hydrogens last, from a machine-learned potential, ±0.4 kJ/mol)**

**CC(=O)CN(O)C(=O)O**

conformer	shape	ΔE (kJ/mol)
1	C1-C2-C4-N5 166°; C2-C4-N5-O6 63°; C4-N5-O6-H15 -59°; C4-N5-C7-O8 -25°; N5-C7-O9-H16 -4°; hydrogen bond O6-H···O3 1.94 Å; hydrogen bond O9-H···O6 1.98 Å	0.0
2	C1-C2-C4-N5 171°; C2-C4-N5-O6 66°; C4-N5-O6-H15 -80°; C4-N5-C7-O8 29°; N5-C7-O9-H16 7°; hydrogen bond O6-H···O3 2.07 Å; hydrogen bond O9-H···O6 1.93 Å	2.4
3	C1-C2-C4-N5 165°; C2-C4-N5-O6 -72°; C4-N5-O6-H15 136°; C4-N5-C7-O8 -146°; N5-C7-O9-H16 178°; hydrogen bond O6-H···O8 1.98 Å	7.1
4	C1-C2-C4-N5 26°; C2-C4-N5-O6 66°; C4-N5-O6-H15 -162°; C4-N5-C7-O8 157°; N5-C7-O9-H16 -175°; hydrogen bond O6-H···O8 1.98 Å	10.0
5	C1-C2-C4-N5 -154°; C2-C4-N5-O6 151°; C4-N5-O6-H15 133°; C4-N5-C7-O8 -131°; N5-C7-O9-H16 11°; hydrogen bond O6-H···O8 1.86 Å; hydrogen bond O9-H···O3 1.69 Å	16.2

**CC(=O)CN(OC(F)(F)F)C(=O)O**

conformer	shape	ΔE (kJ/mol)
1	C1-C2-C4-N5 -174°; C2-C4-N5-O6 67°; C4-N5-O6-C7 112°; N5-O6-C7-F8 -61°; C4-N5-C11-O12 -32°	0.0
2	C1-C2-C4-N5 -168°; C2-C4-N5-O6 69°; C4-N5-O6-C7 114°; N5-O6-C7-F8 -62°; C4-N5-C11-O12 150°	5.3
3	C1-C2-C4-N5 23°; C2-C4-N5-O6 -149°; C4-N5-O6-C7 109°; N5-O6-C7-F8 60°; C4-N5-C11-O12 -26°	7.7
4	C1-C2-C4-N5 26°; C2-C4-N5-O6 59°; C4-N5-O6-C7 111°; N5-O6-C7-F8 -61°; C4-N5-C11-O12 150°	9.0

**CC(=O)CNC(=O)O**

conformer	shape	ΔE (kJ/mol)
1	C1-C2-C4-N5 180°; C2-C4-N5-C6 177°; C4-N5-C6-O7 2°; N5-C6-O8-H15 -180°	0.0
2	C1-C2-C4-N5 -169°; C2-C4-N5-C6 87°; C4-N5-C6-O7 16°; N5-C6-O8-H15 -179°	4.5
3	C1-C2-C4-N5 -180°; C2-C4-N5-C6 -180°; C4-N5-C6-O7 180°; N5-C6-O8-H15 -180°	7.0
4	C1-C2-C4-N5 -30°; C2-C4-N5-C6 94°; C4-N5-C6-O7 -2°; N5-C6-O8-H15 180°	8.1